Enthalpies of isomers (computed, isolated molecules, 298.15 K)

C9H10S (±0.8 kJ/mol)

isomer: ΔH relative to the lowest isomer listed (kJ/mol)
C=C/C=C/Cc1cccs1: 0
C=C/C=C\Cc1cccs1: 6

C11H15BN2O2S2 (±1.2 kJ/mol)

C#CCS[C@H]1CC[C@H](Cc2nncs2)[C@@H]1B(O)O: 0
C#CCS[C@H]1CC[C@@H](Cc2nncs2)[C@@H]1B(O)O: 3
C#CCS[C@H]1CC[C@H](Cc2nncs2)[C@H]1B(O)O: 11
C#CCS[C@H]1CC[C@@H](Cc2nncs2)[C@H]1B(O)O: 21

C8H7NOS (±0.9 kJ/mol)

C#CC/C(=N/O)c1cccs1: 0
C#CC/C(=N\O)c1cccs1: 2

C13H16O2 (±1 kJ/mol)

CC[C@H]1CC[C@@H](Oc2ccccc2)C1=O: 0
CC[C@H]1CC[C@H](Oc2ccccc2)C1=O: 0

C9H13NO (±0.9 kJ/mol)

C=C(CC)CO/C=C\CC#N: 0
C=C(CC)CO/C=C/CC#N: 2

C12H14OS (±3 kJ/mol)

O=C1[C@H](Cc2ccccc2)CC[C@@H]1S: 0
C=C(C)[C@H]1CC[C@@H](c2cccs2)C1=O: 74
C=CC[C@H]1CC[C@H](c2cccs2)C1=O: 84
C#CCCSCc1ccc(OC)cc1: 228

C5H10ClNOS (±0.8 kJ/mol)

CO/C(CCl)=N/CSC: 0
CO/C(CCl)=N\CSC: 17

C13H16O3 (±1.1 kJ/mol)

COc1ccc(C/C(O)=C/CC(C)=O)cc1: 0
COc1ccc(C/C(O)=C\CC(C)=O)cc1: 17